Conformers, computed (isolated molecules, atoms numbered as in the SMILES, hydrogens last, from a machine-learned potential, ±0.4 kJ/mol)

NCNC(=O)OCCc1ccccc1:

| conformer | shape | energy above the lowest (kJ/mol) |
| --- | --- | --- |
| 1 | H15-N1-C2-N3 -58°; N1-C2-N3-C4 -66°; C2-N3-C4-O5 -8°; N3-C4-O6-C7 178°; C4-O6-C7-C8 -81° | 0.00 |
| 2 | H15-N1-C2-N3 -165°; N1-C2-N3-C4 -66°; C2-N3-C4-O5 -14°; N3-C4-O6-C7 -172°; C4-O6-C7-C8 74° | 4.49 |
| 3 | H15-N1-C2-N3 77°; N1-C2-N3-C4 -73°; C2-N3-C4-O5 -14°; N3-C4-O6-C7 180°; C4-O6-C7-C8 81° | 5.33 |
| 4 | H15-N1-C2-N3 -75°; N1-C2-N3-C4 72°; C2-N3-C4-O5 13°; N3-C4-O6-C7 -176°; C4-O6-C7-C8 77° | 6.58 |

NCOC(=O)NCC=O:

| conformer | shape | energy above the lowest (kJ/mol) |
| --- | --- | --- |
| 1 | H10-N1-C2-O3 -65°; N1-C2-O3-C4 71°; C2-O3-C4-O5 0°; O3-C4-N6-C7 -4°; C4-N6-C7-C8 -177° | 0.00 |
| 2 | H10-N1-C2-O3 61°; N1-C2-O3-C4 -178°; C2-O3-C4-O5 -1°; O3-C4-N6-C7 -165°; C4-N6-C7-C8 93° | 5.35 |
| 3 | H10-N1-C2-O3 61°; N1-C2-O3-C4 178°; C2-O3-C4-O5 0°; O3-C4-N6-C7 -178°; C4-N6-C7-C8 81° | 9.87 |
| 4 | H10-N1-C2-O3 61°; N1-C2-O3-C4 178°; C2-O3-C4-O5 3°; O3-C4-N6-C7 19°; C4-N6-C7-C8 66° | 13.05 |
| 5 | H10-N1-C2-O3 61°; N1-C2-O3-C4 180°; C2-O3-C4-O5 -2°; O3-C4-N6-C7 6°; C4-N6-C7-C8 -66° | 13.32 |

NCOC(=O)NCCO:

| conformer | shape | energy above the lowest (kJ/mol) |
| --- | --- | --- |
| 1 | H10-N1-C2-O3 61°; N1-C2-O3-C4 179°; C2-O3-C4-O5 2°; O3-C4-N6-C7 -170°; C4-N6-C7-C8 -67°; hydrogen bond O9-H···O5 1.87 Å | 0.00 |
| 2 | H10-N1-C2-O3 -61°; N1-C2-O3-C4 180°; C2-O3-C4-O5 0°; O3-C4-N6-C7 171°; C4-N6-C7-C8 85° | 4.18 |
| 3 | H10-N1-C2-O3 61°; N1-C2-O3-C4 179°; C2-O3-C4-O5 0°; O3-C4-N6-C7 -167°; C4-N6-C7-C8 86° | 6.48 |
| 4 | H10-N1-C2-O3 61°; N1-C2-O3-C4 -177°; C2-O3-C4-O5 -1°; O3-C4-N6-C7 168°; C4-N6-C7-C8 140° | 8.08 |
| 5 | H10-N1-C2-O3 61°; N1-C2-O3-C4 177°; C2-O3-C4-O5 1°; O3-C4-N6-C7 -178°; C4-N6-C7-C8 79° | 8.64 |

NCOC(=O)NCO:

| conformer | shape | energy above the lowest (kJ/mol) |
| --- | --- | --- |
| 1 | H9-N1-C2-O3 -61°; N1-C2-O3-C4 -178°; C2-O3-C4-O5 -1°; O3-C4-N6-C7 -170°; C4-N6-C7-O8 63° | 0.00 |
| 2 | H9-N1-C2-O3 61°; N1-C2-O3-C4 -177°; C2-O3-C4-O5 -4°; O3-C4-N6-C7 10°; C4-N6-C7-O8 69° | 9.17 |
| 3 | H9-N1-C2-O3 -61°; N1-C2-O3-C4 180°; C2-O3-C4-O5 1°; O3-C4-N6-C7 -178°; C4-N6-C7-O8 179° | 26.04 |